Conformers (calculated, isolated molecules, atoms numbered as in the SMILES, hydrogens last, ±0.1 kcal/mol)

C#C[C@H]1C[C@H]2C[C@H]3CNCC[C@@]3(/C=N/O)[C@@]2(N)C[C@@H](C=C)[C@@H]1C:

conformer: shape | relative energy (kcal/mol)
1: C11-C12-C13-N14 27°; C13-N14-O15-H40 179°; C12-C16-N17-H41 79°; C18-C19-C20-C21 -113°; C6 on C7 axial; C13 on C12 axial; C16 on C12 equatorial | 0.00
2: C11-C12-C13-N14 -131°; C13-N14-O15-H40 -179°; C12-C16-N17-H41 61°; C18-C19-C20-C21 -111°; C6 on C7 axial; C13 on C12 axial; C16 on C12 equatorial | 0.29
3: C11-C12-C13-N14 26°; C13-N14-O15-H40 179°; C12-C16-N17-H41 -163°; C18-C19-C20-C21 24°; C6 on C7 axial; C13 on C12 axial; C16 on C12 equatorial | 1.36
4: C11-C12-C13-N14 -125°; C13-N14-O15-H40 -179°; C12-C16-N17-H41 -172°; C18-C19-C20-C21 -113°; C6 on C7 axial; C13 on C12 axial; C16 on C12 equatorial | 2.09

C#C[C@H]1C[C@H]2CC[C@H]3NCCC[C@@H]3[C@@H]2N1:

conformer: shape; relative energy (kcal/mol)
1: differs in other angles; 0.00
2: differs in other angles; 1.55
3: differs in other angles; 2.19
4: differs in other angles; 5.68
5: differs in other angles; 6.83

C#C[C@H]1C[C@H]2CC[C@@H]3NCCC[C@H]3[C@@H]2N1:

conformer: shape | relative energy (kcal/mol)
1: C4 on C5 equatorial; N9 on C8 equatorial; C12 on C13 equatorial; N15 on C14 equatorial; C7 on C8 equatorial; C14 on C13 equatorial | 0.00
2: differs in other angles | 6.29

C#C[C@H]1C[C@@H]2CC[C@H]3NCCC[C@H]3[C@H]2N1:

1: C4 on C5 equatorial; N9 on C8 equatorial; C12 on C13 axial; N15 on C14 equatorial; C7 on C8 axial; C14 on C13 equatorial | 0.00
2: differs in other angles | 4.20
3: differs in other angles | 4.89
4: differs in other angles | 6.47
5: differs in other angles | 7.12